Proton affinities, calculated (gas phase, 298.15 K, ±0.6 kcal/mol)

**CS(=O)(=O)c1cccc(C(=O)OCC#N)c1**

ion formed: atom; proton affinity (kcal/mol)
CS(=O)(=[OH+])c1cccc(C(=O)OCC#N)c1: O; 193.8
CS(=O)(=O)c1cccc(C(=[OH+])OCC#N)c1: O; 188.0

**NS(=O)(=O)c1c[nH]nc1[N+](=O)[O-]**

NS(=O)(=O)c1c[nH][nH+]c1[N+](=O)[O-]: N; 191.5
NS(=O)(=[OH+])c1c[nH]nc1[N+](=O)[O-]: O; 190.0

**NCC1CCN(c2ccccc2)C1**

NCC1CC[NH+](c2ccccc2)C1: N; 237.0
[NH3+]CC1CCN(c2ccccc2)C1: N; 230.4

**N#Cc1ccc(C(=O)O)nc1**

N#Cc1ccc(C(=O)O)[nH+]c1: N; 207.0
N#Cc1ccc(C(O)=[OH+])nc1: O; 193.4
[NH+]#Cc1ccc(C(=O)O)nc1: N; 183.0

**CC(=O)OCC=CC(=O)Cc1ccccc1**

CC(=O)OCC=CC(=[OH+])Cc1ccccc1: O; 217.1
CC(=[OH+])OCC=CC(=O)Cc1ccccc1: O; 203.4